Bond lengths and angles of CC/C=C/C=C\C=C\c1ccc(F)cc1 (calculated, isolated molecules, atoms numbered as in the SMILES, hydrogens last):

| bond | length (Å) |
| --- | --- |
| C1-C2 | 1.528 |
| C2-C3 | 1.494 |
| C3=C4 | 1.342 |
| C4-C5 | 1.449 |
| C5=C6 | 1.352 |
| C6-C7 | 1.445 |
| C7=C8 | 1.347 |
| C8-C9 | 1.462 |
| C9:C10 | 1.401 |
| C10:C11 | 1.386 |
| C11:C12 | 1.385 |
| C12-F13 | 1.343 |
| C12:C14 | 1.381 |
| C14:C15 | 1.390 |
| C15:C9 | 1.398 |

| angle | value (degrees) |
| --- | --- |
| C1-C2-C3 | 112.1 |
| C2-C3-C4 | 124.7 |
| C3-C4-C5 | 123.1 |
| C4-C5-C6 | 126.4 |
| C5-C6-C7 | 126.0 |
| C6-C7-C8 | 122.6 |
| C7-C8-C9 | 126.6 |
| C8-C9-C10 | 123.0 |
| C8-C9-C15 | 119.0 |
| C10-C9-C15 | 118.0 |
| C9-C10-C11 | 121.2 |
| C10-C11-C12 | 118.7 |
| C11-C12-F13 | 118.8 |
| C11-C12-C14 | 122.1 |